Conformers, computed (isolated molecules, atoms numbered as in the SMILES, hydrogens last, machine-learned potential, ±0.1 kcal/mol):

CC(=O)[C@H]1N[C@H]1c1ccc(C#N)cc1

{"conformer": "1", "shape": "C1-C2-C4-N5 176°; N5-C6-C7-C8 2°; hydrogen bond N5-H···O3 2.28 Å", "delta_e_kcal_per_mol": 0.00}
{"conformer": "2", "shape": "C1-C2-C4-N5 -5°; N5-C6-C7-C8 135°", "delta_e_kcal_per_mol": 3.69}

COC(=O)[C@H]1c2ncncc2[C@@H]2CNCC[C@H]21

{"conformer": "1", "shape": "C1-O2-C3-O4 0°; O2-C3-C5-C6 154°; C11 on C12 equatorial; C5 on C17 equatorial", "delta_e_kcal_per_mol": 0.00}
{"conformer": "2", "shape": "C1-O2-C3-O4 -1°; O2-C3-C5-C6 -32°; C11 on C12 equatorial; C5 on C17 equatorial", "delta_e_kcal_per_mol": 0.32}
{"conformer": "3", "shape": "C1-O2-C3-O4 -1°; O2-C3-C5-C6 -33°; C11 on C12 equatorial; C5 on C17 equatorial", "delta_e_kcal_per_mol": 0.93}
{"conformer": "4", "shape": "C1-O2-C3-O4 0°; O2-C3-C5-C6 141°", "delta_e_kcal_per_mol": 4.82}

O=C(O)ONc1ccccn1

{"conformer": "1", "shape": "O1-C2-O3-H12 180°; O1-C2-O4-N5 178°; C2-O4-N5-C6 -118°; O4-N5-C6-C7 35°", "delta_e_kcal_per_mol": 0.00}
{"conformer": "2", "shape": "O1-C2-O3-H12 -1°; O1-C2-O4-N5 -5°; C2-O4-N5-C6 -85°; O4-N5-C6-C7 -30°", "delta_e_kcal_per_mol": 0.39}
{"conformer": "3", "shape": "O1-C2-O3-H12 -179°; O1-C2-O4-N5 -2°; C2-O4-N5-C6 -83°; O4-N5-C6-C7 -30°", "delta_e_kcal_per_mol": 1.75}
{"conformer": "4", "shape": "O1-C2-O3-H12 0°; O1-C2-O4-N5 9°; C2-O4-N5-C6 73°; O4-N5-C6-C7 -173°", "delta_e_kcal_per_mol": 2.14}